**Calculated electron affinities of radicals (gas phase, 298.15 K, from a machine-learned potential, ±0.6 kcal/mol)**

radical	anion	electron affinity (kcal/mol)
CCc1ccc2cccc([NH])c2c1	CCc1ccc2cccc([NH-])c2c1	40.4
CCc1ccc2cccc([O])c2c1	CCc1ccc2cccc([O-])c2c1	52.0
[CH2]S(=O)(=O)c1cccc2ccc(CC)cc12	[CH2-]S(=O)(=O)c1cccc2ccc(CC)cc12	56.2
CCc1ccc2cccc([S])c2c1	CCc1ccc2cccc([S-])c2c1	56.2